# Calculated electron affinities of radicals (gas phase, 298.15 K, machine-learned potential, ±0.02 eV)

radical                        anion                           electron affinity (eV)
CC([O])C(O)S(C)=O              CC([O-])C(O)S(C)=O              2.840
CC(O)[C](O)S(C)=O              CC(O)[C-](O)S(C)=O              1.595
[CH2]S(=O)C(O)C(C)O            [CH2-]S(=O)C(O)C(C)O            2.312
CC(C)(C)C([O])=CC(=O)CCCl      CC(C)(C)C([O-])=CC(=O)CCCl      3.184
CSc1cccc(C(=O)[N]Cc2ccccc2)c1  CSc1cccc(C(=O)[N-]Cc2ccccc2)c1  3.189